Calculated reaction energies (isolated molecules, 298.15 K, from a machine-learned potential, ±0.7 kcal/mol)

reaction: ΔH (kcal/mol)
Cc1cccc(N(C)C)n1 + O[N+](=O)[O-] (nitric acid) -> Cc1cc([N+](=O)[O-])cc(N(C)C)n1 + O (water): -30.2
Cc1cccc(N(C)C)n1 + ClCl (chlorine) -> Cc1nc(N(C)C)ccc1Cl + Cl (hydrogen chloride): -28.9
Clc1cccc(-c2ccccc2)n1 + O[N+](=O)[O-] (nitric acid) -> O=[N+]([O-])c1cc(Cl)nc(-c2ccccc2)c1 + O (water): -27.1
Clc1cccc(-c2ccccc2)n1 + ClCl (chlorine) -> Clc1cc(Cl)nc(-c2ccccc2)c1 + Cl (hydrogen chloride): -28.8
Clc1cccc(Br)n1 + O[N+](=O)[O-] (nitric acid) -> O=[N+]([O-])c1ccc(Br)nc1Cl + O (water): -20.7
Clc1cccc(Br)n1 + ClCl (chlorine) -> Clc1ccc(Br)nc1Cl + Cl (hydrogen chloride): -25.9
Clc1cccc(C2CC2)n1 + [H][H] (hydrogen) -> CC(C)c1cccc(Cl)n1: -35.5
Clc1cccc(C2CC2)n1 + ClCl (chlorine) -> Clc1cccc(C2CC2Cl)n1 + Cl (hydrogen chloride): -28.1